Relaxed molecules, calculated positions (Å). Atoms in the order of the SMILES, hydrogens last

**CC(=O)[C@H](CC=O)CCN**

C4 [C@H]: H14, C5, C8 anticlockwise seen from C2

Positions:
C1 1.067 0.378 -2.507
C2 -0.057 0.747 -1.582
O3 -0.864 1.612 -1.852
C4 -0.122 0.013 -0.251
C5 -1.565 -0.303 0.096
C6 -2.220 -1.185 -0.926
O7 -1.663 -1.600 -1.915
C8 0.549 0.909 0.798
C9 0.593 0.315 2.199
N10 1.217 -1.006 2.184
H11 1.108 1.066 -3.345
H12 2.017 0.377 -1.971
H13 0.891 -0.636 -2.865
H14 0.436 -0.919 -0.331
H15 -2.158 0.614 0.171
H16 -1.642 -0.811 1.061
H17 -3.271 -1.455 -0.726
H18 0.027 1.867 0.833
H19 1.573 1.121 0.476
H20 1.099 1.030 2.857
H21 -0.420 0.199 2.585
H22 2.187 -0.928 1.905
H23 1.217 -1.408 3.112

**O=C(O)/C=C\C=N/B(O)O**

C4=C5 Z: C2 and C6 on the same side
C6=N7 Z: C5 and B8 on the same side

Positions:
O1 0.522 2.411 1.539
C2 1.222 1.473 1.826
O3 2.174 1.545 2.779
C4 1.194 0.117 1.234
C5 0.366 -0.285 0.257
C6 -0.666 0.516 -0.423
N7 -1.401 0.052 -1.351
B8 -1.400 -1.277 -1.926
O9 -2.239 -2.251 -1.475
O10 -0.625 -1.593 -3.001
H11 2.144 2.446 3.124
H12 1.912 -0.577 1.644
H13 0.455 -1.311 -0.084
H14 -0.784 1.546 -0.102
H15 -2.786 -1.952 -0.749
H16 -0.088 -0.858 -3.293

**CC(=O)OBCC(C)C**

Positions:
C1 1.676 0.145 3.255
C2 2.131 0.033 1.835
O3 3.243 -0.205 1.466
O4 1.080 0.203 0.965
B5 1.266 0.707 -0.302
C6 0.044 0.750 -1.270
C7 -1.205 -0.043 -0.887
C8 -0.931 -1.541 -0.951
C9 -2.378 0.318 -1.791
H10 0.856 -0.548 3.427
H11 1.297 1.150 3.432
H12 2.501 -0.068 3.925
H13 2.329 1.162 -0.583
H14 -0.202 1.816 -1.377
H15 0.378 0.459 -2.274
H16 -1.473 0.212 0.142
H17 -0.666 -1.830 -1.970
H18 -0.111 -1.827 -0.295
H19 -1.812 -2.115 -0.661
H20 -2.139 0.081 -2.831
H21 -3.275 -0.240 -1.520
H22 -2.608 1.381 -1.737

**C#CCC(=C)CO/C=C/c1cccs1**

C8=C9 E: O7 and C10 on opposite sides

Positions:
C1 1.816 3.558 -1.399
C2 2.256 2.977 -0.440
C3 2.760 2.260 0.734
C4 1.648 1.834 1.660
C5 1.593 2.227 2.931
C6 0.596 0.950 1.072
O7 1.246 -0.199 0.536
C8 0.449 -1.104 -0.073
C9 -0.882 -1.045 -0.225
C10 -1.663 -2.078 -0.889
C11 -3.001 -2.021 -1.184
C12 -3.482 -3.186 -1.840
C13 -2.504 -4.116 -2.034
S14 -0.995 -3.581 -1.414
H15 1.439 4.073 -2.247
H16 3.463 2.891 1.275
H17 3.299 1.374 0.395
H18 2.334 2.896 3.344
H19 0.802 1.890 3.587
H20 0.070 1.468 0.264
H21 -0.128 0.647 1.833
H22 1.033 -1.934 -0.445
H23 -1.449 -0.201 0.142
H24 -3.613 -1.166 -0.939
H25 -4.505 -3.327 -2.153
H26 -2.583 -5.084 -2.498

**CN(C)CC(=O)C(=O)Cc1ccncc1**

Positions:
C1 1.707 -0.807 0.375
N2 0.823 -0.495 1.487
C3 1.584 -0.204 2.689
C4 -0.134 -1.566 1.709
C5 -1.203 -1.426 0.656
O6 -1.454 -2.241 -0.201
C7 -2.013 -0.123 0.718
O8 -2.341 0.326 1.790
C9 -2.396 0.485 -0.612
C10 -1.154 0.858 -1.379
C11 -0.720 0.126 -2.477
C12 0.460 0.497 -3.113
N13 1.221 1.525 -2.728
C14 0.796 2.221 -1.670
C15 -0.366 1.931 -0.968
H16 2.352 0.046 0.175
H17 1.127 -1.008 -0.524
H18 2.336 -1.685 0.584
H19 2.178 -1.066 3.028
H20 2.266 0.621 2.492
H21 0.906 0.090 3.488
H22 -0.602 -1.423 2.682
H23 0.306 -2.570 1.657
H24 -2.969 -0.255 -1.172
H25 -3.018 1.354 -0.411
H26 -1.283 -0.727 -2.828
H27 0.813 -0.060 -3.971
H28 1.421 3.051 -1.367
H29 -0.647 2.526 -0.110

**Cc1ccc(CN(C)C(=O)CC#N)cc1**

Positions:
C1 0.360 -4.457 -1.223
C2 0.138 -3.136 -0.544
C3 -0.831 -2.246 -1.015
C4 -1.066 -1.036 -0.379
C5 -0.330 -0.680 0.755
C6 -0.570 0.648 1.420
N7 -0.137 1.767 0.587
C8 1.297 1.975 0.509
C9 -1.073 2.472 -0.086
O10 -2.261 2.191 -0.083
C11 -0.600 3.688 -0.891
C12 0.116 4.671 -0.083
N13 0.689 5.431 0.575
C14 0.637 -1.560 1.227
C15 0.868 -2.775 0.585
H16 -0.383 -5.187 -0.902
H17 1.343 -4.859 -0.987
H18 0.280 -4.361 -2.305
H19 -1.410 -2.508 -1.892
H20 -1.823 -0.358 -0.752
H21 -1.628 0.794 1.622
H22 -0.020 0.701 2.361
H23 1.782 1.007 0.390
H24 1.564 2.588 -0.345
H25 1.673 2.457 1.411
H26 -1.496 4.140 -1.304
H27 0.039 3.376 -1.716
H28 1.216 -1.298 2.103
H29 1.628 -3.446 0.965